Vibrations of O=C1N[C@H](c2ccccc2)[C@@H]1[C@H]1CO1, C11H11NO2, calculated (isolated molecules, harmonic):

Harmonic vibrations (cm^-1): 37, 62, 81, 109, 147, 177, 222, 283, 341, 385, 397, 414, 477, 529, 576, 619, 625, 710, 722, 757, 770, 801, 832, 862, 908, 920, 933, 959, 991, 1004, 1009, 1015, 1023, 1052, 1100, 1103, 1110, 1173, 1175, 1177, 1180, 1197, 1201, 1241, 1266, 1294, 1315, 1344, 1356, 1389, 1404, 1433, 1492, 1528, 1534, 1635, 1655, 1852, 3050, 3089, 3118, 3134, 3166, 3184, 3194, 3204, 3211, 3220, 3619
Zero-point energy: 526.9 kJ/mol
Entropy at 298.15 K (vibrations below 60 cm^-1 counted as 60): 450.2 J/(mol K)
Rotational constants (GHz): 1.381, 0.496, 0.442